## Geometry, computed (isolated molecules, Å, at the energy minimum)

29
C12H13NO3
C 0.4063 -3.4374 0.9553
H -0.1327 -0.5817 -2.9089
O -1.4890 3.0802 1.2871
O 0.7301 1.5316 -1.9437
H -1.7091 -3.6566 1.2466
C -0.9673 1.4438 -0.2933
H 0.0647 -4.6106 2.5747
H -1.2758 4.0199 1.4081
H -2.3149 -1.9571 -0.4225
C -1.2697 -2.1751 -0.2422
C -0.7883 2.6767 0.2151
H -1.7205 -0.4178 -2.1352
H 2.1095 4.6206 0.1309
C 1.2163 4.2008 0.5710
H -1.7036 0.8017 0.1693
C -0.9313 -3.1353 0.7035
C 1.0442 -1.8018 -0.7057
H 1.6719 -4.3402 2.2585
N 0.7536 -4.4435 1.8604
C -0.2122 0.9382 -1.4381
H 2.4353 -2.9881 0.4126
C 1.3924 -2.7591 0.2343
C -0.2926 -1.4944 -0.9627
H 1.8221 -1.2797 -1.2486
O 0.0228 4.9679 0.3546
H 0.3082 3.7362 -1.3758
H 1.3114 3.7837 1.5653
C -0.6435 -0.4206 -1.9616
C 0.1616 3.6974 -0.3088
SMILES: Nc1ccc(CC(=O)/C=C(/O)[C@@H]2CO2)cc1

19
C5H9NO4
C 0.5810 0.3250 -0.1067
C -0.6142 1.0163 0.5424
C 0.1727 -1.1436 -0.2202
H 1.0345 -1.7994 -0.1373
C -0.9847 0.0134 1.6171
H 1.4664 0.4569 0.5134
O 2.7127 -0.1484 -1.4467
O 2.1002 1.1348 -3.0922
H -0.3563 2.0035 0.9315
H -0.2834 -1.3077 -1.1952
H -0.2746 0.0953 2.4413
H -0.5460 -2.1290 1.6091
H -1.9811 0.2088 2.0055
N 1.9789 0.6168 -2.0193
O 0.7977 0.9928 -1.3641
C -0.8579 -1.3521 0.9154
H -1.4210 1.5688 -1.1395
H -1.8170 -1.6478 0.4996
O -1.7077 1.0957 -0.3542
SMILES: O=[N+]([O-])O[C@@H]1CCC[C@@H]1O

19
C5H9NO4
H -1.7836 -0.5084 1.5201
N -1.5235 -0.2311 -2.2293
C -0.4119 -0.6519 -0.1671
C 1.2909 0.7204 0.9166
C 0.8623 0.1808 -0.4442
H -0.6013 1.6689 1.3650
O -2.4809 0.2268 -2.7828
O -0.5559 -0.7788 -2.7119
C -0.7149 -0.4891 1.3191
H 0.1374 0.9142 2.7752
H 0.5849 1.0126 -1.0999
O -1.5716 -0.1012 -0.8437
C -0.0132 0.8138 1.7027
O 1.9100 -0.5723 -1.0087
H -0.2548 -1.3226 1.8503
H 1.9553 -0.0148 1.3740
H 1.6276 -0.8441 -1.8859
H -0.2871 -1.6842 -0.4834
H 1.8303 1.6610 0.8337
SMILES: O=[N+]([O-])O[C@@H]1CCC[C@H]1O